Bond strengths (calculated, gas phase, 298.15 K, ±2 kJ/mol):

CC(=O)NCCCOC(C)=O

bond: radicals formed | bond dissociation enthalpy (kJ/mol)
C-C: [CH3] + CC(=O)OCCCN[C]=O | 370
C-N: C[C]=O + CC(=O)OCCC[NH] | 406
C-N: CC([NH])=O + [CH2]CCOC(C)=O | 405
C-C: [CH2]NC(C)=O + [CH2]COC(C)=O | 357
C-C: [CH2]CNC(C)=O + [CH2]OC(C)=O | 381
C-O: [CH2]CCNC(C)=O + CC([O])=O | 377
C-O: CC(=O)NCCC[O] + C[C]=O | 420
C-C: CC(=O)NCCCO[C]=O + [CH3] | 394
C-H: [CH2]C(=O)NCCCOC(C)=O + [H] | 414
N-H: CC(=O)[N]CCCOC(C)=O + [H] | 450
C-H: CC(=O)N[CH]CCOC(C)=O + [H] | 394
C-H: CC(=O)NC[CH]COC(C)=O + [H] | 414
C-H: CC(=O)NCC[CH]OC(C)=O + [H] | 412
C-H: [CH2]C(=O)OCCCNC(C)=O + [H] | 402

CC(=O)NCCCOS(C)(=O)=O

C-C: [CH3] + CS(=O)(=O)OCCCN[C]=O | 372
C-N: C[C]=O + CS(=O)(=O)OCCC[NH] | 419
C-N: CC([NH])=O + [CH2]CCOS(C)(=O)=O | 417
C-C: [CH2]NC(C)=O + [CH2]COS(C)(=O)=O | 370
C-C: [CH2]CNC(C)=O + [CH2]OS(C)(=O)=O | 399
C-O: [CH2]CCNC(C)=O + CS([O])(=O)=O | 386
O-S: CC(=O)NCCC[O] + C[S](=O)=O | 355
C-S: CC(=O)NCCCO[S](=O)=O + [CH3] | 343
C-H: [CH2]C(=O)NCCCOS(C)(=O)=O + [H] | 412
N-H: CC(=O)[N]CCCOS(C)(=O)=O + [H] | 460
C-H: CC(=O)N[CH]CCOS(C)(=O)=O + [H] | 399
C-H: CC(=O)NC[CH]COS(C)(=O)=O + [H] | 419
C-H: CC(=O)NCC[CH]OS(C)(=O)=O + [H] | 418
C-H: [CH2]S(=O)(=O)OCCCNC(C)=O + [H] | 441

CC(=O)NCCCP(=O)(O)O

C-C: [CH3] + O=[C]NCCCP(=O)(O)O | 390
C-N: C[C]=O + [NH]CCCP(=O)(O)O | 413
C-N: CC([NH])=O + [CH2]CCP(=O)(O)O | 426
C-C: [CH2]NC(C)=O + [CH2]CP(=O)(O)O | 371
C-C: [CH2]CNC(C)=O + [CH2]P(=O)(O)O | 403
C-P: [CH2]CCNC(C)=O + O=[P](O)O | 410
O-P: CC(=O)NCCC[P](=O)O + [OH] | 521
C-H: [CH2]C(=O)NCCCP(=O)(O)O + [H] | 418
N-H: CC(=O)[N]CCCP(=O)(O)O + [H] | 461
C-H: CC(=O)N[CH]CCP(=O)(O)O + [H] | 393
C-H: CC(=O)NC[CH]CP(=O)(O)O + [H] | 408
C-H: CC(=O)NCC[CH]P(=O)(O)O + [H] | 404
O-H: CC(=O)NCCCP([O])(=O)O + [H] | 488

CC(=O)NCCCS(C)(=O)=O

C-C: [CH3] + CS(=O)(=O)CCCN[C]=O | 370
C-N: C[C]=O + CS(=O)(=O)CCC[NH] | 412
C-N: CC([NH])=O + [CH2]CCS(C)(=O)=O | 413
C-C: [CH2]NC(C)=O + [CH2]CS(C)(=O)=O | 357
C-C: [CH2]CNC(C)=O + [CH2]S(C)(=O)=O | 402
C-S: [CH2]CCNC(C)=O + C[S](=O)=O | 313
C-S: CC(=O)NCCC[S](=O)=O + [CH3] | 301
C-H: [CH2]C(=O)NCCCS(C)(=O)=O + [H] | 412
N-H: CC(=O)[N]CCCS(C)(=O)=O + [H] | 458
C-H: CC(=O)N[CH]CCS(C)(=O)=O + [H] | 406
C-H: CC(=O)NC[CH]CS(C)(=O)=O + [H] | 410
C-H: CC(=O)NCC[CH]S(C)(=O)=O + [H] | 419
C-H: [CH2]S(=O)(=O)CCCNC(C)=O + [H] | 438

CC(=O)NCCC[N+](=O)[O-]

C-C: [CH3] + O=[C]NCCC[N+](=O)[O-] | 373
C-N: C[C]=O + [NH]CCC[N+](=O)[O-] | 407
C-N: CC([NH])=O + [CH2]CC[N+](=O)[O-] | 409
C-C: [CH2]NC(C)=O + [CH2]C[N+](=O)[O-] | 362
C-C: [CH2]CNC(C)=O + [CH2][N+](=O)[O-] | 390
C-H: [CH2]C(=O)NCCC[N+](=O)[O-] + [H] | 412
N-H: CC(=O)[N]CCC[N+](=O)[O-] + [H] | 457
C-H: CC(=O)N[CH]CC[N+](=O)[O-] + [H] | 392
C-H: CC(=O)NC[CH]C[N+](=O)[O-] + [H] | 420
C-H: CC(=O)NCC[CH][N+](=O)[O-] + [H] | 409
C-N: [CH2]CCNC(C)=O + O=[N+][O-] | 267

CC(=O)OCCCC(C)(C)C

C-C: [CH3] + CC(C)(C)CCCO[C]=O | 393
C-O: C[C]=O + CC(C)(C)CCC[O] | 417
C-O: CC([O])=O + [CH2]CCC(C)(C)C | 374
C-C: [CH2]OC(C)=O + [CH2]CC(C)(C)C | 371
C-C: [CH2]COC(C)=O + [CH2]C(C)(C)C | 376
C-C: [CH2]CCOC(C)=O + C[C](C)C | 360
C-C: C[C](C)CCCOC(C)=O + [CH3] | 361
C-H: [CH2]C(=O)OCCCC(C)(C)C + [H] | 412
C-H: CC(=O)O[CH]CCC(C)(C)C + [H] | 410
C-H: CC(=O)OC[CH]CC(C)(C)C + [H] | 411
C-H: CC(=O)OCC[CH]C(C)(C)C + [H] | 417
C-H: [CH2]C(C)(C)CCCOC(C)=O + [H] | 427

CC(=O)OCCCC(N)=O

C-C: [CH3] + NC(=O)CCCO[C]=O | 398
C-O: C[C]=O + NC(=O)CCC[O] | 422
C-O: CC([O])=O + [CH2]CCC(N)=O | 384
C-C: [CH2]OC(C)=O + [CH2]CC(N)=O | 385
C-C: [CH2]COC(C)=O + [CH2]C(N)=O | 375
C-C: [CH2]CCOC(C)=O + N[C]=O | 376
C-N: CC(=O)OCCC[C]=O + [NH2] | 422
C-H: [CH2]C(=O)OCCCC(N)=O + [H] | 413
C-H: CC(=O)O[CH]CCC(N)=O + [H] | 419
C-H: CC(=O)OC[CH]CC(N)=O + [H] | 416
C-H: CC(=O)OCC[CH]C(N)=O + [H] | 401
N-H: CC(=O)OCCCC([NH])=O + [H] | 477

CC(=O)OCCCC=O

C-C: [CH3] + O=[C]OCCCC=O | 394
C-O: C[C]=O + [O]CCCC=O | 416
C-O: CC([O])=O + [CH2]CCC=O | 375
C-C: [CH2]OC(C)=O + [CH2]CC=O | 376
C-C: [CH2]COC(C)=O + [CH2]C=O | 353
C-C: [CH2]CCOC(C)=O + [CH]=O | 353
C-H: [CH2]C(=O)OCCCC=O + [H] | 412
C-H: CC(=O)O[CH]CCC=O + [H] | 413
C-H: CC(=O)OC[CH]CC=O + [H] | 418
C-H: CC(=O)OCC[CH]C=O + [H] | 379
C-H: CC(=O)OCCC[C]=O + [H] | 375